**Effects of one substituent, calculated (isolated molecules, 298.15 K, ±1.9 kJ/mol)**

Bond dissociation enthalpy:

| substituent | molecule | product | bond dissociation enthalpy (kJ/mol) |
| --- | --- | --- | --- |
| 4-aminophenyl | Nc1ccc(CSCc2ccc(Cl)cc2)cc1 | [CH2]c1ccc(N)cc1 + [S]Cc1ccc(Cl)cc1 | 270.1 |
| 4-pyridyl | Clc1ccc(CSCc2ccncc2)cc1 | [S]Cc1ccc(Cl)cc1 + [CH2]c1ccncc1 | 274.7 |
| cyano | N#CCSCc1ccc(Cl)cc1 | [CH2]C#N + [S]Cc1ccc(Cl)cc1 | 283.3 |
| cyclopropyl | Clc1ccc(CSCC2CC2)cc1 | [S]Cc1ccc(Cl)cc1 + [CH2]C1CC1 | 306.2 |
| H | CSCc1ccc(Cl)cc1 | [CH3] + [S]Cc1ccc(Cl)cc1 | 314.7 |
| trifluoromethyl | FC(F)(F)CSCc1ccc(Cl)cc1 | [CH2]C(F)(F)F + [S]Cc1ccc(Cl)cc1 | 322.2 |

Deprotonation enthalpy:

| substituent | molecule | product | deprotonation enthalpy (kJ/mol) |
| --- | --- | --- | --- |
| mercapto | N#CCC(N)CS | N#C[CH-]C(N)CS | 1523.5 |
| phenyl | N#CCC(N)Cc1ccccc1 | N#C[CH-]C(N)Cc1ccccc1 | 1534.8 |
| ethynyl | C#CCC(N)CC#N | C#CCC(N)[CH-]C#N | 1536.3 |
| methoxy | COCC(N)CC#N | COCC(N)[CH-]C#N | 1543.3 |
| dimethylamino | CN(C)CC(N)CC#N | CN(C)CC(N)[CH-]C#N | 1545.5 |
| isopropyl | CC(C)CC(N)CC#N | CC(C)CC(N)[CH-]C#N | 1547.1 |
| aminomethyl | N#CCC(N)CCN | N#C[CH-]C(N)CCN | 1551.5 |
| H | CC(N)CC#N | CC(N)[CH-]C#N | 1552.2 |

Proton affinity:

| substituent | molecule | product | proton affinity (kJ/mol) |
| --- | --- | --- | --- |
| cyano | N#CCNCC#N | N#CC[NH2+]CC#N | 801.3 |
| fluoro | N#CCNCF | N#CC[NH2+]CF | 807.8 |
| hydroxy | N#CCNCO | N#CC[NH2+]CO | 849.1 |
| H | CNCC#N | C[NH2+]CC#N | 859.2 |
| methyl | CCNCC#N | CC[NH2+]CC#N | 872.9 |
| methoxycarbonyl | COC(=O)CNCC#N | COC(=O)C[NH2+]CC#N | 874.0 |
| amino | N#CCNCN | N#CC[NH2+]CN | 883.2 |
| cyclopropyl | N#CCNCC1CC1 | N#CC[NH2+]CC1CC1 | 884.7 |